## Effects of one substituent (calculated, isolated molecules, 298.15 K, machine-learned potential, ±0.6 kcal/mol)

### Addition of methanol to the carbonyl group with CO

| substituent | molecule | product | reaction enthalpy (kcal/mol) |
| --- | --- | --- | --- |
| carbamoyl | CC(=O)NCC(=O)CC(N)=O | COC(O)(CNC(C)=O)CC(N)=O | -14.9 |
| azidocarbonyl | CC(=O)NCC(=O)CC(=O)N=[N+]=[N-] | COC(O)(CNC(C)=O)CC(=O)N=[N+]=[N-] | -13.8 |
| ethynyl | C#CCC(=O)CNC(C)=O | C#CCC(O)(CNC(C)=O)OC | -13.3 |
| dimethylamino | CC(=O)NCC(=O)CN(C)C | COC(O)(CNC(C)=O)CN(C)C | -11.7 |
| nitro | CC(=O)NCC(=O)C[N+](=O)[O-] | COC(O)(CNC(C)=O)C[N+](=O)[O-] | -11.6 |
| dimethoxyphosphoryl | COP(=O)(CC(=O)CNC(C)=O)OC | COC(O)(CNC(C)=O)CP(=O)(OC)OC | -11.0 |
| aminomethyl | CC(=O)NCC(=O)CCN | COC(O)(CCN)CNC(C)=O | -10.8 |
| trifluoromethyl | CC(=O)NCC(=O)CC(F)(F)F | COC(O)(CNC(C)=O)CC(F)(F)F | -10.7 |

### Bond dissociation enthalpy

| substituent | molecule | product | bond dissociation enthalpy (kcal/mol) |
| --- | --- | --- | --- |
| methyl | Cc1cccc(S(=O)(=O)NCCl)c1 | Cc1cccc(S(=O)(=O)N[CH]Cl)c1 + [H] | 95.8 |
| vinyl | C=Cc1cccc(S(=O)(=O)NCCl)c1 | C=Cc1cccc(S(=O)(=O)N[CH]Cl)c1 + [H] | 95.9 |
| hydroxy | O=S(=O)(NCCl)c1cccc(O)c1 | O=S(=O)(N[CH]Cl)c1cccc(O)c1 + [H] | 96.0 |
| carbamoyl | NC(=O)c1cccc(S(=O)(=O)NCCl)c1 | NC(=O)c1cccc(S(=O)(=O)N[CH]Cl)c1 + [H] | 96.1 |
| acetyl | CC(=O)c1cccc(S(=O)(=O)NCCl)c1 | CC(=O)c1cccc(S(=O)(=O)N[CH]Cl)c1 + [H] | 96.2 |
| nitro | O=[N+]([O-])c1cccc(S(=O)(=O)NCCl)c1 | O=[N+]([O-])c1cccc(S(=O)(=O)N[CH]Cl)c1 + [H] | 96.3 |
| cyclopropyl | O=S(=O)(NCCl)c1cccc(C2CC2)c1 | O=S(=O)(N[CH]Cl)c1cccc(C2CC2)c1 + [H] | 96.8 |
| formyl | O=Cc1cccc(S(=O)(=O)NCCl)c1 | O=Cc1cccc(S(=O)(=O)N[CH]Cl)c1 + [H] | 97.7 |

### Proton affinity

| substituent | molecule | product | proton affinity (kcal/mol) |
| --- | --- | --- | --- |
| methylsulfonyl | CS(=O)(=O)NC(=O)NC1CC1 | CS(=O)(=O)NC(=[OH+])NC1CC1 | 212.3 |
| 4-cyanophenyl | N#Cc1ccc(NC(=O)NC2CC2)cc1 | N#Cc1ccc(NC(=[OH+])NC2CC2)cc1 | 213.5 |
| silyl | O=C(N[SiH3])NC1CC1 | [OH+]=C(N[SiH3])NC1CC1 | 216.2 |
| H | NC(=O)NC1CC1 | NC(=[OH+])NC1CC1 | 216.9 |
| isopropyl | CC(C)NC(=O)NC1CC1 | CC(C)NC(=[OH+])NC1CC1 | 222.8 |
| dimethylamino | CN(C)NC(=O)NC1CC1 | CN(C)NC(=[OH+])NC1CC1 | 226.7 |